Acidities of CCN=C(CC#N)OC, computed (gas phase, 298.15 K, ±2 kJ/mol)

ion formed         atom  deprotonation enthalpy (kJ/mol)
CCN=C([CH-]C#N)OC  C     1449